Electron affinities of radicals, calculated (gas phase, 298.15 K, machine-learned potential, ±1.8 kJ/mol)

radical: anion; electron affinity (kJ/mol)
[S]c1ncco1: [S-]c1ncco1; 262.0